Distorted molecules, calculated positions (Å) and forces (eV/Å, ±0.009). Atoms in the order of the SMILES, hydrogens last

C#CC/C=C/C(=C)P(C)C:

Energy above the relaxed shape: 5.949 eV

atom x y z Fx Fy Fz
C1 1.323 3.378 2.737 3.892 -6.207 -5.695
C2 1.879 2.503 1.952 -4.878 7.517 6.393
C3 2.376 1.566 1.090 3.894 -2.070 -1.463
C4 1.443 0.702 0.289 -4.401 6.641 3.902
C5 0.105 1.120 0.198 3.184 -1.474 3.175
C6 -0.862 0.343 -0.349 2.821 -6.440 -5.333
C7 -2.099 0.543 -0.478 -3.890 -2.925 -3.563
P8 -0.241 -1.368 -1.417 0.019 3.855 -1.057
C9 -0.150 -2.426 -0.048 6.510 3.359 0.721
C10 -1.798 -2.005 -2.316 1.868 6.263 4.018
H11 0.919 4.019 3.416 -0.778 1.347 1.361
H12 3.240 2.027 0.473 -1.587 -0.419 0.210
H13 3.055 0.952 1.725 -0.500 -0.398 -0.239
H14 1.967 0.181 -0.317 2.495 -4.106 -4.359
H15 -0.445 1.545 1.037 1.235 1.556 0.243
H16 -2.427 1.381 -0.156 -2.639 5.644 2.608
H17 -2.809 0.112 -1.238 0.958 -0.307 1.242
H18 0.410 -3.111 -0.554 0.771 -3.572 -0.212
H19 -0.894 -2.526 0.552 -5.101 -1.752 3.168
H20 0.688 -1.981 0.735 -1.749 -0.711 -2.072
H21 -2.359 -1.971 -1.455 -2.529 0.101 1.272
H22 -1.629 -2.898 -2.551 1.338 -7.087 -2.528
H23 -1.962 -1.286 -3.029 -0.932 1.185 -1.795

Bond to hydrogen, length, relaxed length, force on H away from its neighbour:
C1–H11 1.017 1.061 2.066
C3–H12 1.157 1.093 -1.463
C3–H13 1.114 1.093 -0.222
C4–H14 0.956 1.084 6.371
C5–H15 1.090 1.085 0.171
C7–H16 0.956 1.083 6.733
C7–H17 1.126 1.080 -1.325
C9–H18 1.019 1.091 2.929
C9–H19 0.961 1.091 6.109
C9–H20 1.230 1.088 -2.767
C10–H21 1.028 1.090 2.448
C10–H22 0.939 1.090 7.615
C10–H23 1.026 1.088 2.227

N#CC/C(=C/c1cccs1)C1CC1:

Energy above the relaxed shape: 0.556 eV

atom x y z Fx Fy Fz
N1 -1.272 2.893 2.893 -1.049 -2.670 -3.206
C2 -1.605 2.173 1.993 1.506 4.233 5.048
C3 -2.064 1.387 0.936 0.201 -1.779 -1.907
C4 -0.913 0.607 0.234 -0.623 0.812 1.139
C5 0.360 0.736 0.680 -1.238 -1.015 -1.289
C6 1.532 0.119 0.127 1.652 0.471 0.822
C7 2.818 0.265 0.703 -2.491 0.282 0.545
C8 3.789 -0.375 -0.016 3.281 -0.256 -0.180
C9 3.353 -0.925 -1.190 -0.019 0.065 0.732
S10 1.679 -0.767 -1.315 -0.679 -0.151 -0.869
C11 -1.389 -0.173 -0.908 0.366 -1.270 -1.585
C12 -2.626 -1.040 -0.863 0.779 -0.083 1.951
C13 -1.269 -1.712 -0.924 -1.064 1.825 1.174
H14 -2.826 0.694 1.307 0.126 0.054 -0.089
H15 -2.544 2.007 0.180 -0.084 0.098 0.031
H16 0.517 1.327 1.538 0.312 0.645 0.828
H17 2.935 0.780 1.646 0.156 0.005 -0.091
H18 4.876 -0.400 0.292 -1.465 0.033 -0.438
H19 3.946 -1.439 -1.903 0.140 -0.358 -0.486
H20 -1.196 0.244 -1.906 -0.024 0.059 0.486
H21 -3.215 -1.116 -1.736 -0.729 0.143 -0.526
H22 -3.122 -1.080 0.140 0.225 -0.120 -1.271
H23 -0.965 -2.174 -1.801 0.406 -0.679 -1.405
H24 -0.931 -2.148 -0.020 0.318 -0.344 0.586

Bond to hydrogen, length, relaxed length, force on H away from its neighbour:
C3–H14 1.095 1.091 -0.152
C3–H15 1.089 1.093 0.071
C5–H16 1.054 1.084 1.083
C7–H17 1.081 1.081 -0.060
C8–H18 1.130 1.080 -1.529
C9–H19 1.060 1.078 0.579
C11–H20 1.099 1.084 -0.423
C12–H21 1.056 1.079 0.831
C12–H22 1.120 1.080 -1.234
C13–H23 1.037 1.079 1.610
C13–H24 1.059 1.079 0.743